Computed effects of one substituent (gas phase, 298.15 K, ±3 kJ/mol)

**Bond dissociation enthalpy**

substituent	molecule	product	bond dissociation enthalpy (kJ/mol)
methoxy	COCCC(C)Cc1ccccc1	COCC[C](C)Cc1ccccc1 + [H]	404.3
carbamoyl	CC(CCC(N)=O)Cc1ccccc1	C[C](CCC(N)=O)Cc1ccccc1 + [H]	400.2
vinyl	C=CCCC(C)Cc1ccccc1	C=CCC[C](C)Cc1ccccc1 + [H]	406.0
formyl	CC(CCC=O)Cc1ccccc1	C[C](CCC=O)Cc1ccccc1 + [H]	407.1
methylsulfonyl	CC(CCS(C)(=O)=O)Cc1ccccc1	C[C](CCS(C)(=O)=O)Cc1ccccc1 + [H]	403.0
hydroxy	CC(CCO)Cc1ccccc1	C[C](CCO)Cc1ccccc1 + [H]	404.4
cyano	CC(CCC#N)Cc1ccccc1	C[C](CCC#N)Cc1ccccc1 + [H]	403.2
trifluoromethyl	CC(CCC(F)(F)F)Cc1ccccc1	C[C](CCC(F)(F)F)Cc1ccccc1 + [H]	403.7
carboxy	CC(CCC(=O)O)Cc1ccccc1	C[C](CCC(=O)O)Cc1ccccc1 + [H]	408.8
tert-butyl	CC(CCC(C)(C)C)Cc1ccccc1	C[C](CCC(C)(C)C)Cc1ccccc1 + [H]	402.1
methylthio	CSCCC(C)Cc1ccccc1	CSCC[C](C)Cc1ccccc1 + [H]	405.7
methyl	CCCC(C)Cc1ccccc1	CCC[C](C)Cc1ccccc1 + [H]	404.4

**Deprotonation enthalpy**

substituent	molecule	product	deprotonation enthalpy (kJ/mol)
4-cyanophenyl	CN(C)C(=O)CCC(=O)c1ccc(C#N)cc1	CN(C)C(=O)[CH-]CC(=O)c1ccc(C#N)cc1	1480.2
amino	CN(C)C(=O)CCC(N)=O	CN(C)C(=O)[CH-]CC(N)=O	1505.7
H	CN(C)C(=O)CCC=O	CN(C)C(=O)[CH-]CC=O	1525.3
methyl	CC(=O)CCC(=O)N(C)C	CC(=O)C[CH-]C(=O)N(C)C	1529.7
hydroxy	CN(C)C(=O)CCC(=O)O	CN(C)C(=O)[CH-]CC(=O)O	1470.7
bromo	CN(C)C(=O)CCC(=O)Br	CN(C)C(=O)[CH-]CC(=O)Br	1505.1